**Enthalpies of homolysis, computed (isolated molecules, 298.15 K, from a machine-learned potential, ±0.5 kcal/mol)**

**NC1CCC(=O)C(Cl)C1**

bond	radicals formed	enthalpy of homolysis (kcal/mol)
C-Cl	NC1C[CH]C(=O)CC1 + chlorine atom, [Cl]	74.7
C-N	amino radical, [NH2] + O=C1CC[CH]CC1Cl	86.8
C-H	NC1CCC(=O)[C](Cl)C1 + hydrogen atom, [H]	87.7
C-H	N[C]1CCC(=O)C(Cl)C1 + hydrogen atom, [H]	91.4
C-H	NC1C[CH]C(=O)C(Cl)C1 + hydrogen atom, [H]	91.9
C-H	NC1[CH]C(Cl)C(=O)CC1 + hydrogen atom, [H]	98.3
C-H	NC1[CH]CC(=O)C(Cl)C1 + hydrogen atom, [H]	99.6
N-H	[NH]C1CCC(=O)C(Cl)C1 + hydrogen atom, [H]	101.0

**NC1CCC(=O)C(F)C1**

bond	radicals formed	enthalpy of homolysis (kcal/mol)
C-N	amino radical, [NH2] + O=C1CC[CH]CC1F	86.8
C-H	NC1CCC(=O)[C](F)C1 + hydrogen atom, [H]	88.3
C-H	N[C]1CCC(=O)C(F)C1 + hydrogen atom, [H]	91.4
C-H	NC1C[CH]C(=O)C(F)C1 + hydrogen atom, [H]	92.1
C-H	NC1[CH]CC(=O)C(F)C1 + hydrogen atom, [H]	99.7
C-H	NC1[CH]C(F)C(=O)CC1 + hydrogen atom, [H]	100.2
N-H	[NH]C1CCC(=O)C(F)C1 + hydrogen atom, [H]	101.1
C-F	NC1C[CH]C(=O)CC1 + fluorine atom, [F]	102.8

**NC1CCC(=O)C(O)C1**

bond	radicals formed	enthalpy of homolysis (kcal/mol)
C-H	NC1CCC(=O)[C](O)C1 + hydrogen atom, [H]	78.4
C-N	amino radical, [NH2] + O=C1CC[CH]CC1O	86.7
C-O	NC1C[CH]C(=O)CC1 + hydroxyl radical, [OH]	89.8
C-H	N[C]1CCC(=O)C(O)C1 + hydrogen atom, [H]	91.3
C-H	NC1C[CH]C(=O)C(O)C1 + hydrogen atom, [H]	92.8
C-H	NC1[CH]CC(=O)C(O)C1 + hydrogen atom, [H]	100.0
C-H	NC1[CH]C(O)C(=O)CC1 + hydrogen atom, [H]	100.4
N-H	[NH]C1CCC(=O)C(O)C1 + hydrogen atom, [H]	100.7
O-H	NC1CCC(=O)C([O])C1 + hydrogen atom, [H]	108.3

**NC1CCC(=O)C(S)C1**

bond	radicals formed	enthalpy of homolysis (kcal/mol)
C-S	NC1C[CH]C(=O)CC1 + sulfanyl radical, [SH]	66.1
C-H	NC1CCC(=O)[C](S)C1 + hydrogen atom, [H]	80.2
S-H	NC1CCC(=O)C([S])C1 + hydrogen atom, [H]	86.2
C-N	amino radical, [NH2] + O=C1CC[CH]CC1S	87.0
C-H	N[C]1CCC(=O)C(S)C1 + hydrogen atom, [H]	91.6
C-H	NC1C[CH]C(=O)C(S)C1 + hydrogen atom, [H]	92.1
C-H	NC1[CH]C(S)C(=O)CC1 + hydrogen atom, [H]	98.6
C-H	NC1[CH]CC(=O)C(S)C1 + hydrogen atom, [H]	99.8
N-H	[NH]C1CCC(=O)C(S)C1 + hydrogen atom, [H]	101.1